# Calculated vibrations (isolated molecules, harmonic)

## CC(=S)OCC1CCC1, C7H12OS

Harmonic vibrations (cm^-1): 46, 58, 85, 98, 153, 192, 243, 305, 412, 434, 532, 540, 643, 744, 775, 806, 902, 918, 941, 962, 977, 990, 1038, 1074, 1085, 1139, 1187, 1209, 1237, 1260, 1261, 1262, 1277, 1281, 1303, 1316, 1365, 1405, 1428, 1484, 1486, 1487, 1491, 1504, 1520, 3044, 3051, 3056, 3057, 3068, 3071, 3098, 3119, 3121, 3125, 3137, 3181
Zero-point energy: 472.4 kJ/mol
Entropy at 298.15 K (vibrations below 60 cm^-1 counted as 60): 420.3 J/(mol K)
Rotational constants (GHz): 3.290, 0.616, 0.549

## CC(=S)OCCC#N, C5H7NOS

Harmonic vibrations (cm^-1): 44, 61, 98, 161, 187, 232, 307, 366, 394, 525, 530, 593, 738, 848, 875, 1004, 1036, 1040, 1088, 1113, 1245, 1262, 1278, 1315, 1373, 1403, 1414, 1471, 1485, 1488, 1511, 2305, 3052, 3068, 3075, 3120, 3122, 3130, 3184
Zero-point energy: 302.3 kJ/mol
Entropy at 298.15 K (vibrations below 60 cm^-1 counted as 60): 398.2 J/(mol K)
Rotational constants (GHz): 3.350, 0.871, 0.766